Conformers, computed (gas phase, atoms numbered as in the SMILES, hydrogens last, ±0.1 kcal/mol)

**CP(C)[C@@]1(CCc2cc[nH]c2)CCc2[nH]ncc2[C@@H](C(N)=O)NC1**

{"conformer": "1", "shape": "C1-P2-C4-C5 -56°; P2-C4-C5-C6 -48°; C4-C5-C6-C7 -66°; C5-C6-C7-C8 114°; C18-C19-C20-N21 -4°", "relative_energy_kcal_per_mol": 0.00}
{"conformer": "2", "shape": "C1-P2-C4-C5 56°; P2-C4-C5-C6 55°; C4-C5-C6-C7 178°; C5-C6-C7-C8 -64°; C18-C19-C20-N21 -14°", "relative_energy_kcal_per_mol": 0.02}
{"conformer": "3", "shape": "C1-P2-C4-C5 27°; P2-C4-C5-C6 68°; C4-C5-C6-C7 173°; C5-C6-C7-C8 -67°; C18-C19-C20-N21 -11°", "relative_energy_kcal_per_mol": 0.27}
{"conformer": "4", "shape": "C1-P2-C4-C5 -40°; P2-C4-C5-C6 88°; C4-C5-C6-C7 -173°; C5-C6-C7-C8 69°; C18-C19-C20-N21 137°", "relative_energy_kcal_per_mol": 0.40}
{"conformer": "5", "shape": "C1-P2-C4-C5 -103°; P2-C4-C5-C6 59°; C4-C5-C6-C7 74°; C5-C6-C7-C8 50°; C18-C19-C20-N21 95°", "relative_energy_kcal_per_mol": 0.85}

**CP(C)[C@@]1(CCc2cc[nH]c2)CCc2[nH]ncc2[C@H](C(N)=O)NC1**

{"conformer": "1", "shape": "C1-P2-C4-C5 -25°; P2-C4-C5-C6 -67°; C4-C5-C6-C7 -75°; C5-C6-C7-C8 118°; C18-C19-C20-N21 -94°", "relative_energy_kcal_per_mol": 0.00}
{"conformer": "2", "shape": "C1-P2-C4-C5 166°; P2-C4-C5-C6 -69°; C4-C5-C6-C7 178°; C5-C6-C7-C8 63°; C18-C19-C20-N21 32°; hydrogen bond N23-H···O22 2.21 Å", "relative_energy_kcal_per_mol": 0.04}
{"conformer": "3", "shape": "C1-P2-C4-C5 -38°; P2-C4-C5-C6 -165°; C4-C5-C6-C7 85°; C5-C6-C7-C8 47°; C18-C19-C20-N21 61°; hydrogen bond N23-H···O22 2.11 Å", "relative_energy_kcal_per_mol": 0.06}
{"conformer": "4", "shape": "C1-P2-C4-C5 -33°; P2-C4-C5-C6 -168°; C4-C5-C6-C7 -174°; C5-C6-C7-C8 -178°; C18-C19-C20-N21 71°", "relative_energy_kcal_per_mol": 0.58}
{"conformer": "5", "shape": "C1-P2-C4-C5 86°; P2-C4-C5-C6 -166°; C4-C5-C6-C7 -65°; C5-C6-C7-C8 101°; C18-C19-C20-N21 -7°", "relative_energy_kcal_per_mol": 0.76}

**CP(C)C1(CN2C[C@@H](NN)[C@@]2(CCO)/C(O)=N\O)CCCC1**

{"conformer": "1", "shape": "C1-P2-C4-C5 166°; P2-C4-C5-N6 57°; C4-C5-N6-C7 -88°; C7-C8-N9-N10 -73°; C8-N9-N10-H35 85°", "relative_energy_kcal_per_mol": 0.00}
{"conformer": "2", "shape": "C1-P2-C4-C5 60°; P2-C4-C5-N6 -172°; C4-C5-N6-C7 -84°; C7-C8-N9-N10 -68°; C8-N9-N10-H35 -152°; hydrogen bond O16-H···N6 1.85 Å", "relative_energy_kcal_per_mol": 2.00}
{"conformer": "3", "shape": "C1-P2-C4-C5 -179°; P2-C4-C5-N6 179°; C4-C5-N6-C7 97°; C7-C8-N9-N10 -81°; C8-N9-N10-H35 89°", "relative_energy_kcal_per_mol": 2.20}

**CP(C)C1(CN2C[C@@H](NN)[C@]2(CCO)/C(O)=N/O)CCCC1**

{"conformer": "1", "shape": "C1-P2-C4-C5 101°; P2-C4-C5-N6 -64°; C4-C5-N6-C7 -93°; C7-C8-N9-N10 47°; C8-N9-N10-H35 -99°; hydrogen bond O16-H···O14 1.72 Å", "relative_energy_kcal_per_mol": 0.00}
{"conformer": "2", "shape": "C1-P2-C4-C5 -166°; P2-C4-C5-N6 -172°; C4-C5-N6-C7 94°; C7-C8-N9-N10 172°; C8-N9-N10-H35 -14°; hydrogen bond N9-H···O14 1.97 Å; hydrogen bond O16-H···O18 1.95 Å", "relative_energy_kcal_per_mol": 3.25}
{"conformer": "3", "shape": "C1-P2-C4-C5 58°; P2-C4-C5-N6 53°; C4-C5-N6-C7 83°; C7-C8-N9-N10 -67°; C8-N9-N10-H35 -34°; hydrogen bond O16-H···N6 2.03 Å", "relative_energy_kcal_per_mol": 3.53}
{"conformer": "4", "shape": "C1-P2-C4-C5 178°; P2-C4-C5-N6 57°; C4-C5-N6-C7 72°; C7-C8-N9-N10 -176°; C8-N9-N10-H35 161°; hydrogen bond O16-H···N6 1.98 Å", "relative_energy_kcal_per_mol": 4.05}
{"conformer": "5", "shape": "C1-P2-C4-C5 -166°; P2-C4-C5-N6 -58°; C4-C5-N6-C7 89°; C7-C8-N9-N10 -74°; C8-N9-N10-H35 -32°; hydrogen bond O16-H···O18 1.94 Å", "relative_energy_kcal_per_mol": 6.68}

**CP(C)C1(CN2C[C@@H](NN)[C@]2(CCO)/C(O)=N\O)CCCC1**

{"conformer": "1", "shape": "C1-P2-C4-C5 -171°; P2-C4-C5-N6 -42°; C4-C5-N6-C7 -72°; C7-C8-N9-N10 -75°; C8-N9-N10-H35 -83°", "relative_energy_kcal_per_mol": 0.00}
{"conformer": "2", "shape": "C1-P2-C4-C5 -161°; P2-C4-C5-N6 -36°; C4-C5-N6-C7 -72°; C7-C8-N9-N10 -78°; C8-N9-N10-H35 -156°", "relative_energy_kcal_per_mol": 0.70}
{"conformer": "3", "shape": "C1-P2-C4-C5 178°; P2-C4-C5-N6 -51°; C4-C5-N6-C7 -80°; C7-C8-N9-N10 -63°; C8-N9-N10-H35 -33°; hydrogen bond N9-H···O18 2.30 Å", "relative_energy_kcal_per_mol": 2.63}

**CP(C)[C@@]1(CNc2cc(NC(=O)O)cnn2)CN[C@@H](F)CCO1**

{"conformer": "1", "shape": "C1-P2-C4-C5 156°; P2-C4-C5-N6 54°; C4-C5-N6-C7 178°; C5-N6-C7-C8 -15°; C8-C9-N10-C11 0°", "relative_energy_kcal_per_mol": 0.00}
{"conformer": "2", "shape": "C1-P2-C4-C5 -46°; P2-C4-C5-N6 -171°; C4-C5-N6-C7 -179°; C5-N6-C7-C8 22°; C8-C9-N10-C11 0°", "relative_energy_kcal_per_mol": 0.02}
{"conformer": "3", "shape": "C1-P2-C4-C5 67°; P2-C4-C5-N6 61°; C4-C5-N6-C7 174°; C5-N6-C7-C8 168°; C8-C9-N10-C11 -1°", "relative_energy_kcal_per_mol": 0.57}
{"conformer": "4", "shape": "C1-P2-C4-C5 30°; P2-C4-C5-N6 -180°; C4-C5-N6-C7 180°; C5-N6-C7-C8 22°; C8-C9-N10-C11 180°", "relative_energy_kcal_per_mol": 0.64}
{"conformer": "5", "shape": "C1-P2-C4-C5 55°; P2-C4-C5-N6 -162°; C4-C5-N6-C7 79°; C5-N6-C7-C8 31°; C8-C9-N10-C11 -5°; hydrogen bond N6-H···N18 2.27 Å", "relative_energy_kcal_per_mol": 0.86}